Bond dissociation enthalpies of Oc1c[nH]c2cc(Cc3ccccc3)ccc12 (calculated, gas phase, 298.15 K, machine-learned potential, ±0.6 kcal/mol):

bond: radicals formed | bond dissociation enthalpy (kcal/mol)
C-O: [OH] + [c]1c[nH]c2cc(Cc3ccccc3)ccc12 | 112.8
C-C: Oc1c[nH]c2c[c]ccc12 + [CH2]c1ccccc1 | 91.0
C-C: [CH2]c1ccc2c(O)c[nH]c2c1 + [c]1ccccc1 | 89.6
O-H: [O]c1c[nH]c2cc(Cc3ccccc3)ccc12 + [H] | 74.6
C-H: Oc1[c][nH]c2cc(Cc3ccccc3)ccc12 + [H] | 111.9
N-H: OC1=C[N]c2cc(Cc3ccccc3)ccc21 + [H] | 83.6
C-H: Oc1c[nH]c2[c]c(Cc3ccccc3)ccc12 + [H] | 113.6
C-H: Oc1c[nH]c2cc([CH]c3ccccc3)ccc12 + [H] | 82.2
C-H: Oc1c[nH]c2cc(Cc3[c]cccc3)ccc12 + [H] | 112.6
C-H: Oc1c[nH]c2cc(Cc3c[c]ccc3)ccc12 + [H] | 112.4
C-H: Oc1c[nH]c2cc(Cc3cc[c]cc3)ccc12 + [H] | 112.8
C-H: Oc1c[nH]c2cc(Cc3ccccc3)[c]cc12 + [H] | 113.1
C-H: Oc1c[nH]c2cc(Cc3ccccc3)c[c]c12 + [H] | 112.4